## Deprotonation enthalpies (calculated, gas phase, 298.15 K, ±1.9 kJ/mol)

### Cc1cc(CO)cc(C#N)n1

ion formed	atom	deprotonation enthalpy (kJ/mol)
Cc1cc(C[O-])cc(C#N)n1	O	1483

### C#CC1CN1

ion formed	atom	deprotonation enthalpy (kJ/mol)
[C-]#CC1CN1	C	1563
C#CC1C[N-]1	N	1593

### ON=Cn1cccn1

ion formed	atom	deprotonation enthalpy (kJ/mol)
[O-]N=Cn1cccn1	O	1461